**Computed conformers of CC(=O)c1c(C=O)cccc1N(C)C (gas phase, atoms numbered as in the SMILES, hydrogens last, from a machine-learned potential, ±0.1 kcal/mol)**

conformer,shape,ΔE (kcal/mol)
1,C1-C2-C4-C5 -92°; C4-C5-C6-O7 7°; C10-C11-N12-C13 -101°,0.00
2,C1-C2-C4-C5 -120°; C4-C5-C6-O7 -177°; C10-C11-N12-C13 -110°,0.99